**Calculated tautomers (gas phase, 298.15 K, ±0.02 eV)**

tautomer A	tautomer B	ΔH (A to B) (eV)	ΔG (A to B) (eV)
O=C(O)C(CC1CC1)C(=O)NCC1CC1	O=C(NCC1CC1)C(CC1CC1)=C(O)O	0.378	0.409
O=C(O)C(CC1CC1)C(=O)NCC1CC1	OC(=NCC1CC1)C(CC1CC1)=C(O)O	1.088	1.118
O=C(O)C(CC1CC1)C(=O)NCC1CC1	O=C(O)C(CC1CC1)=C(O)NCC1CC1	0.306	0.350
O=C(O)C(CC1CC1)C(=O)NCC1CC1	O=C(O)C(CC1CC1)C(O)=NCC1CC1	0.624	0.627
NC(=O)C1CCN(O)C(=O)C1	NC(O)=C1C=C(O)N(O)CC1	1.770	1.761
NC(=O)C1CCN(O)C(=O)C1	NC(=O)C1C=C(O)N(O)CC1	0.895	0.889
NC(=O)C1CCN(O)C(=O)C1	N=C(O)C1CCN(O)C(=O)C1	0.493	0.506
NC(=O)C1CCN(O)C(=O)C1	N=C(O)C1C=C(O)N(O)CC1	1.429	1.433